Reaction enthalpies from bond strengths, computed (isolated molecules, 298.15 K, bond dissociation enthalpies in kJ/mol, ±2 kJ/mol)

O=C(O)CC=NCC(F)(F)F + ClCl (chlorine) → O=C(O)Cl + FC(F)(F)CN=CCCl; broken C-C in O=C(O)CC=NCC(F)(F)F 339, Cl-Cl in ClCl (chlorine) 242; formed C-Cl in O=C(O)Cl 352, C-Cl in FC(F)(F)CN=CCCl 300; ΔH 581 - 652 = -71 kJ/mol